Enthalpies of isomers, computed (isolated molecules, 298.15 K):

**C5H7N (±0.16 kcal/mol)**

isomer: relative enthalpy (kcal/mol)
C[C@@H]1C[C@@H]1C#N: 0.0
C[C@@H]1C[C@H]1C#N: 0.1

**C7H14N2 (±0.19 kcal/mol)**

C1CN[C@@H]2CC[C@@H]2CN1: 0.0
C1CN[C@@H]2CC[C@H]2CN1: 2.4

**C9H17NO (±0.2 kcal/mol)**

OCC[C@@H]1CC[C@H]2NCC[C@@H]12: 0.0
OCC[C@@H]1CC[C@@H]2NCC[C@H]12: 0.7
OCC[C@@H]1CC[C@@H]2NCC[C@@H]12: 10.7
OCC[C@@H]1CC[C@H]2NCC[C@H]12: 12.3

**C7H8BrClS (±0.5 kcal/mol)**

ClCC[C@@H](Br)c1cccs1: 0.0
Cl[C@@H](Br)CCc1cccs1: 2.3

**C11H15N3O2S2 (±0.8 kcal/mol)**

O=S(=O)(N[C@@H]1Cc2cncnc2S1)C1CCCC1: 0.0
CCO[C@@H]1OCCC[C@H]1SCc1nsnc1C#N: 18.8
O=S(=O)([C@@H]1CNCCc2cncnc2C1)[C@@H]1CS1: 25.7
N#C[C@@]12NCS[C@@]1(O[C@@H]1CCN1)SCC[C@@H]2C=O: 42.2

**C7H5F3O2 (±0.2 kcal/mol)**

C#C[C@@H]1COC(=O)[C@H]1C(F)(F)F: 0.0
C#C[C@@H]1COC(=O)[C@@H]1C(F)(F)F: 2.0

**C10H15NO (±0.2 kcal/mol)**

C#C[C@@H]1CCC[C@]1(C)NC(C)=O: 0.0
C#C[C@@H]1CCC[C@@]1(C)NC(C)=O: 0.8

**C6H9NO2S (±0.2 kcal/mol)**

C=C[C@@H](C)S/C=C\[N+](=O)[O-]: 0.0
C=C[C@@H](C)S/C=C/[N+](=O)[O-]: 0.5